# Bond strengths of CC1CCC1C, calculated (isolated molecules, 298.15 K, from a machine-learned potential, ±0.4 kcal/mol)

bond,radicals formed,bond dissociation enthalpy (kcal/mol)
C-H,CC1[CH]CC1C + hydrogen atom ([H]),100.6
C-H,[CH2]C1CCC1C + hydrogen atom ([H]),100.3
C-H,C[C]1CCC1C + hydrogen atom ([H]),98.5
C-C,methyl radical ([CH3]) + CC1[CH]CC1,91.2